**Computed conformers (gas phase, atoms numbered as in the SMILES, hydrogens last, ±0.1 kcal/mol)**

**CC(=O)N[C@@H]1CS[C@@H](SC[C@H]2C[C@H](/C=C\P(C)C)[C@H]2Cl)C1**

conformer  shape                                                                                            energy above the lowest (kcal/mol)
1          C1-C2-N4-C5 -178°; C2-N4-C5-C6 -164°; S7-C8-S9-C10 61°; C8-S9-C10-C11 -131°; S9-C10-C11-C12 67°  0.00
2          C1-C2-N4-C5 172°; C2-N4-C5-C6 -90°; S7-C8-S9-C10 -81°; C8-S9-C10-C11 63°; S9-C10-C11-C12 67°     1.86
3          C1-C2-N4-C5 -177°; C2-N4-C5-C6 -162°; S7-C8-S9-C10 64°; C8-S9-C10-C11 -166°; S9-C10-C11-C12 74°  2.50
4          C1-C2-N4-C5 -177°; C2-N4-C5-C6 -164°; S7-C8-S9-C10 -80°; C8-S9-C10-C11 63°; S9-C10-C11-C12 64°   3.13
5          C1-C2-N4-C5 179°; C2-N4-C5-C6 -142°; S7-C8-S9-C10 -43°; C8-S9-C10-C11 117°; S9-C10-C11-C12 -47°  3.51

**CC(=O)NC1CSC1**

conformer  shape                                energy above the lowest (kcal/mol)
1          C1-C2-N4-C5 -178°; C2-N4-C5-C6 -58°  0.00
2          C1-C2-N4-C5 171°; C2-N4-C5-C6 -81°   0.71
3          C1-C2-N4-C5 8°; C2-N4-C5-C6 101°     1.70
4          C1-C2-N4-C5 17°; C2-N4-C5-C6 83°     3.59
5          C1-C2-N4-C5 -11°; C2-N4-C5-C6 59°    4.18

**CC(=O)N[C@@H]1CS[C@@H]2CNC[C@@](S)(C(=O)N[C@@H]3CNC[C@@H](C)C3)[C@H]12**

conformer  shape                                                                                                                                                                                                                                                           energy above the lowest (kcal/mol)
1          C1-C2-N4-C5 177°; C2-N4-C5-C6 -107°; C11-C12-S13-H38 67°; C11-C12-C14-O15 25°; C12-C14-N16-C17 -174°; S7 on C8 equatorial; S13 on C12 equatorial; C14 on C12 axial; C5 on C24 axial; N16 on C17 equatorial; C22 on C21 axial; hydrogen bond N10-H···O15 2.15 Å  0.00
2          C1-C2-N4-C5 170°; C2-N4-C5-C6 -96°; C11-C12-S13-H38 151°; C11-C12-C14-O15 -158°; C12-C14-N16-C17 174°; hydrogen bond N16-H···N10 1.97 Å                                                                                                                         5.28
3          C1-C2-N4-C5 -170°; C2-N4-C5-C6 -143°; C11-C12-S13-H38 -72°; C11-C12-C14-O15 84°; C12-C14-N16-C17 173°                                                                                                                                                           5.70
4          C1-C2-N4-C5 178°; C2-N4-C5-C6 -132°; C11-C12-S13-H38 59°; C11-C12-C14-O15 8°; C12-C14-N16-C17 -179°; hydrogen bond N16-H···O3 2.00 Å                                                                                                                            6.84
5          C1-C2-N4-C5 -176°; C2-N4-C5-C6 26°; C11-C12-S13-H38 179°; C11-C12-C14-O15 92°; C12-C14-N16-C17 177°                                                                                                                                                             7.85

**CC(=O)N[C@@H]1CS[C@@H]2CNC[C@@](S)(C(=O)N[C@@H]3CNC[C@H](C)C3)[C@H]12**

conformer  shape                                                                                                                                                                                                                                energy above the lowest (kcal/mol)
1          C1-C2-N4-C5 174°; C2-N4-C5-C6 -135°; C11-C12-S13-H38 -63°; C11-C12-C14-O15 118°; C12-C14-N16-C17 -179°; S7 on C8 equatorial; S13 on C12 equatorial; C14 on C12 axial; C5 on C24 axial; N16 on C17 equatorial; C22 on C21 equatorial  0.00
2          C1-C2-N4-C5 173°; C2-N4-C5-C6 -103°; C11-C12-S13-H38 180°; C11-C12-C14-O15 88°; C12-C14-N16-C17 177°; S7 on C8 equatorial; S13 on C12 equatorial; C14 on C12 axial; C5 on C24 axial; N16 on C17 equatorial; C22 on C21 equatorial    0.28
3          C1-C2-N4-C5 -175°; C2-N4-C5-C6 174°; C11-C12-S13-H38 56°; C11-C12-C14-O15 -17°; C12-C14-N16-C17 169°; hydrogen bond N16-H···O3 2.01 Å                                                                                                3.55
4          C1-C2-N4-C5 -177°; C2-N4-C5-C6 -74°; C11-C12-S13-H38 -58°; C11-C12-C14-O15 101°; C12-C14-N16-C17 180°; hydrogen bond N4-H···N10 1.96 Å                                                                                               3.77